Calculated reaction enthalpies from bond strengths (gas phase, 298.15 K, bond dissociation enthalpies in kcal/mol, machine-learned potential, ±0.7 kcal/mol)

C=CCC=Cc1cccc(Oc2ccccc2)c1 + CCl -> C + C=CCC=Cc1cccc(Oc2cccc(Cl)c2)c1
Broken: H-C in C=CCC=Cc1cccc(Oc2ccccc2)c1 112.5, C-Cl in CCl 83.6
Formed: H-C in C 104.7, C-Cl in C=CCC=Cc1cccc(Oc2cccc(Cl)c2)c1 96.5
ΔH = 196.1 - 201.2 = -5.1 kcal/mol